Calculated positions (Å), displacements from the relaxed shape (Å), forces (eV/Å, ±0.009) and work on the way back, half of force times distance (eV), a distorted molecule. Atoms in the order of the SMILES, hydrogens last

CC(=O)CC(=O)/C=C\C(=O)O

atom	x (Å)	y (Å)	z (Å)	dx (Å)	dy (Å)	dz (Å)	Fx (eV/Å)	Fy (eV/Å)	Fz (eV/Å)	work (eV)
C1	-2.070	1.563	0.080	0.004	-0.003	0.000	-0.559	-0.157	-0.685	0.001
C2	-0.753	2.188	-0.226	-0.003	-0.026	-0.016	0.787	1.323	-0.035	0.018
O3	-0.647	3.370	-0.532	-0.005	-0.005	0.000	-0.052	-1.081	0.195	-0.003
C4	0.518	1.323	-0.083	0.033	-0.020	-0.027	-1.210	1.156	1.470	0.051
C5	0.536	0.223	-1.057	-0.003	0.002	0.009	1.015	-0.307	-0.699	0.005
O6	-0.134	0.165	-2.057	0.029	-0.011	-0.008	-0.539	0.082	-0.172	0.008
C7	1.637	-0.764	-0.887	0.020	0.047	-0.004	-2.369	-2.050	2.487	0.077
C8	1.517	-1.850	-0.071	-0.027	0.018	0.000	1.755	0.571	-0.684	0.019
C9	0.376	-2.075	0.802	0.014	0.017	0.019	-0.779	-0.375	-0.337	0.012
O10	-0.611	-1.374	0.840	-0.018	-0.018	-0.018	0.168	0.065	0.248	0.004
O11	0.470	-3.229	1.503	0.005	0.001	0.014	1.329	0.660	-0.887	0.003
H12	-2.084	1.134	1.075	-0.024	0.013	0.000	0.106	-0.197	0.114	0.003
H13	-2.225	0.750	-0.659	0.012	-0.005	-0.031	-0.087	0.397	0.531	0.010
H14	-2.859	2.325	0.001	0.008	0.023	0.001	0.335	-0.354	-0.075	0.003
H15	1.385	1.991	-0.209	0.016	0.025	-0.009	-0.211	-0.403	-0.033	0.007
H16	0.510	0.912	0.957	-0.017	0.000	0.013	0.233	0.216	-0.796	0.007
H17	2.461	-0.671	-1.484	-0.025	0.012	0.033	2.008	0.306	-1.464	0.047
H18	2.338	-2.583	-0.003	0.004	0.019	0.022	-0.562	0.446	-0.121	-0.002
H19	-0.341	-3.274	1.968	0.004	0.034	-0.041	-1.369	-0.298	0.944	0.027

Sum of the work: 0.296 eV. Energy above the relaxed shape: 0.291 eV